Calculated isomers of C5H8O4S (isolated molecules, 298.15 K, ±0.8 kJ/mol):

{"isomer": "CS(=O)(=O)[C@@H]1O[C@H]1[C@H]1CO1", "delta_h_relative_to_the_lowest_isomer_listed_kj_per_mol": 0.0}
{"isomer": "CS(=O)(=O)[C@@H]1O[C@H]1[C@@H]1CO1", "delta_h_relative_to_the_lowest_isomer_listed_kj_per_mol": 1.5}
{"isomer": "CS(=O)(=O)[C@@H]1O[C@@H]1[C@@H]1CO1", "delta_h_relative_to_the_lowest_isomer_listed_kj_per_mol": 10.3}
{"isomer": "CS(=O)(=O)[C@@H]1O[C@@H]1[C@H]1CO1", "delta_h_relative_to_the_lowest_isomer_listed_kj_per_mol": 14.3}